Proton affinities, computed (isolated molecules, 298.15 K, machine-learned potential, ±0.5 kcal/mol):

CC(=O)Nc1cncc(O)c1:

{"ion_formed": "CC(=O)Nc1c[nH+]cc(O)c1", "atom": "N", "proton_affinity_kcal_per_mol": 226.0}
{"ion_formed": "CC(=[OH+])Nc1cncc(O)c1", "atom": "O", "proton_affinity_kcal_per_mol": 207.4}
{"ion_formed": "CC(=O)Nc1cncc([OH2+])c1", "atom": "O", "proton_affinity_kcal_per_mol": 175.9}

CS(=O)(=O)CC=NCN:

{"ion_formed": "CS(=O)(=O)CC=[NH+]CN", "atom": "N", "proton_affinity_kcal_per_mol": 224.7}
{"ion_formed": "CS(=O)(=O)CC=NC[NH3+]", "atom": "N", "proton_affinity_kcal_per_mol": 222.8}

CC(=O)NCC(=O)N(C)CC#N:

{"ion_formed": "CC(=[OH+])NCC(=O)N(C)CC#N", "atom": "O", "proton_affinity_kcal_per_mol": 219.4}
{"ion_formed": "CC(=O)NCC(=[OH+])N(C)CC#N", "atom": "O", "proton_affinity_kcal_per_mol": 216.7}
{"ion_formed": "CC(=O)NCC(=O)N(C)CC#[NH+]", "atom": "N", "proton_affinity_kcal_per_mol": 197.1}